# Bonds broken and formed, calculated (gas phase, 298.15 K, bond dissociation enthalpies in kJ/mol, machine-learned potential, ±2 kJ/mol)

CC(=O)ON1CC(N)CC1=O + chlorine (ClCl) → hydrogen chloride (Cl) + NC1CC(=O)N(OC(=O)CCl)C1; broken H-C in CC(=O)ON1CC(N)CC1=O 418.3, Cl-Cl in chlorine (ClCl) 242.0; formed H-Cl in hydrogen chloride (Cl) 431.1, C-Cl in NC1CC(=O)N(OC(=O)CCl)C1 316.9; ΔH 660.3 - 748.0 = -87.7 kJ/mol